Calculated electron affinities of radicals (gas phase, 298.15 K, ±0.5 kcal/mol):

| radical | anion | electron affinity (kcal/mol) |
| --- | --- | --- |
| O=C(O)[CH]c1ccc(F)cc1 | O=C(O)[CH-]c1ccc(F)cc1 | 49.4 |
| C#CCCC([NH])=N | C#CCCC(=N)[NH-] | 53.1 |
| [C]#CCCC(=N)N | [C-]#CCCC(=N)N | 79.2 |
| [O]C(=O)Cc1ccc(F)cc1 | O=C([O-])Cc1ccc(F)cc1 | 84.4 |